Calculated effects of one substituent (isolated molecules, 298.15 K, machine-learned potential, ±2 kJ/mol)

**Bond dissociation enthalpy**

substituent: molecule | product | bond dissociation enthalpy (kJ/mol)
- tert-butyl: CC(C)(C)CSCc1ccc(N)cc1 | CC(C)(C)CS[CH]c1ccc(N)cc1 + [H] | 349.3
- H: CSCc1ccc(N)cc1 | CS[CH]c1ccc(N)cc1 + [H] | 350.5
- 4-methoxyphenyl: COc1ccc(CSCc2ccc(N)cc2)cc1 | COc1ccc(CS[CH]c2ccc(N)cc2)cc1 + [H] | 357.4
- formyl: Nc1ccc(CSCC=O)cc1 | Nc1ccc([CH]SCC=O)cc1 + [H] | 357.9
- phenyl: Nc1ccc(CSCc2ccccc2)cc1 | Nc1ccc([CH]SCc2ccccc2)cc1 + [H] | 359.6
- bromo: Nc1ccc(CSCBr)cc1 | Nc1ccc([CH]SCBr)cc1 + [H] | 360.5

substituent: molecule | product | bond dissociation enthalpy (kJ/mol)
- methylthio: COc1cc2cccc(SC)c2[nH]1 | COc1[c]c2cccc(SC)c2[nH]1 + [H] | 503.7
- hydroxymethyl: COc1cc2cccc(CO)c2[nH]1 | COc1[c]c2cccc(CO)c2[nH]1 + [H] | 503.9
- phenyl: COc1cc2cccc(-c3ccccc3)c2[nH]1 | COc1[c]c2cccc(-c3ccccc3)c2[nH]1 + [H] | 504.2
- methoxy: COc1cc2cccc(OC)c2[nH]1 | COc1[c]c2cccc(OC)c2[nH]1 + [H] | 504.5
- acetoxy: COc1cc2cccc(OC(C)=O)c2[nH]1 | COc1[c]c2cccc(OC(C)=O)c2[nH]1 + [H] | 504.6
- chloro: COc1cc2cccc(Cl)c2[nH]1 | COc1[c]c2cccc(Cl)c2[nH]1 + [H] | 505.0
- acetyl: COc1cc2cccc(C(C)=O)c2[nH]1 | COc1[c]c2cccc(C(C)=O)c2[nH]1 + [H] | 505.1
- cyano: COc1cc2cccc(C#N)c2[nH]1 | COc1[c]c2cccc(C#N)c2[nH]1 + [H] | 506.2

**Proton affinity**

substituent: molecule | product | proton affinity (kJ/mol)
- cyanomethyl: C=CC(CC#N)OC(=O)CP(C)C | C=CC(CC#N)OC(=[OH+])CP(C)C | 856.7
- carboxy: C=CC(OC(=O)CP(C)C)C(=O)O | C=CC(OC(=[OH+])CP(C)C)C(=O)O | 860.2
- mercapto: C=CC(S)OC(=O)CP(C)C | C=CC(S)OC(=[OH+])CP(C)C | 862.3
- H: C=CCOC(=O)CP(C)C | C=CCOC(=[OH+])CP(C)C | 864.4
- methylthio: C=CC(OC(=O)CP(C)C)SC | C=CC(OC(=[OH+])CP(C)C)SC | 870.4
- phenyl: C=CC(OC(=O)CP(C)C)c1ccccc1 | C=CC(OC(=[OH+])CP(C)C)c1ccccc1 | 876.0
- tert-butyl: C=CC(OC(=O)CP(C)C)C(C)(C)C | C=CC(OC(=[OH+])CP(C)C)C(C)(C)C | 880.3